A relaxed molecule, calculated positions (Å). Atoms in no particular order

atom	x (Å)	y (Å)	z (Å)
H1	-0.864	-0.885	0.027
H2	-0.257	2.108	-0.572
H3	3.452	-2.222	1.275
C4	-0.872	1.221	-0.493
H5	1.385	-3.315	1.151
C6	-0.237	-0.002	-0.048
O7	0.938	-2.519	0.862
N8	-3.302	3.483	-1.590
H9	1.675	0.808	0.179
C10	-2.178	1.290	-0.806
C11	-2.791	2.504	-1.238
H12	-2.817	0.420	-0.735
C13	1.068	-0.087	0.265
O14	3.072	-1.391	0.990
B15	1.731	-1.414	0.734

Bonds of each atom but hydrogen, with their lengths:
C4: H2 1.082, C6 1.448, C10 1.345
C6: H1 1.086, C4 1.448, C13 1.345
O7: H5 0.958, B15 1.366
N8: C11 1.159
C10: C4 1.345, C11 1.427, H12 1.082
C11: N8 1.159, C10 1.427
C13: C6 1.345, H9 1.085, B15 1.556
O14: H3 0.957, B15 1.365
B15: O7 1.366, C13 1.556, O14 1.365

Double bonds: C4=C10, C6=C13
Triple bond: N8#C11

SMILES: N#C/C=C/C=C/B(O)O

Atoms in the order of the SMILES: N8, C11, C10, C4, C6, C13, B15, O14, O7